## Calculated acidities (gas phase, 298.15 K, from a machine-learned potential, ±0.02 eV)

### CC(O)=Cc1ccco1

ion formed: atom, deprotonation enthalpy (eV)
CC([O-])=Cc1ccco1: O, 15.022

### CC(S)CCC(C)(C)C

CC([S-])CCC(C)(C)C: S, 15.232

### N#Cc1ccc(COC(=O)O)cc1

N#Cc1ccc(COC(=O)[O-])cc1: O, 14.260